Reaction enthalpies from bond strengths (calculated, gas phase, 298.15 K, bond dissociation enthalpies in kJ/mol, ±2 kJ/mol)

C=Cc1ncc(C(N)=O)cn1 + ClCl (chlorine) -> Cl (hydrogen chloride) + C=Cc1ncc(C(N)=O)c(Cl)n1
Broken: H-C in C=Cc1ncc(C(N)=O)cn1 432.9, Cl-Cl in ClCl (chlorine) 242.0
Formed: H-Cl in Cl (hydrogen chloride) 431.1, C-Cl in C=Cc1ncc(C(N)=O)c(Cl)n1 367.5
ΔH = 674.9 - 798.6 = -123.7 kJ/mol

C=Cc1ncc(N)cn1 + ClCl (chlorine) -> C=CCl (vinyl chloride) + Nc1cnc(Cl)nc1
Broken: C-C in C=Cc1ncc(N)cn1 484.0, Cl-Cl in ClCl (chlorine) 242.0
Formed: C-Cl in C=CCl (vinyl chloride) 396.0, C-Cl in Nc1cnc(Cl)nc1 393.7
ΔH = 726.0 - 789.7 = -63.7 kJ/mol

C=Cc1ncc(NC(C)=O)cn1 + ClCl (chlorine) -> C=Cc1ncc(NC(C)=O)c(Cl)n1 + Cl (hydrogen chloride)
Broken: C-H in C=Cc1ncc(NC(C)=O)cn1 438.7, Cl-Cl in ClCl (chlorine) 242.0
Formed: C-Cl in C=Cc1ncc(NC(C)=O)c(Cl)n1 386.0, H-Cl in Cl (hydrogen chloride) 431.1
ΔH = 680.7 - 817.1 = -136.4 kJ/mol

C=Cc1ncc(O)cn1 + [H][H] (hydrogen) -> C=C (ethylene) + Oc1cncnc1
Broken: C-C in C=Cc1ncc(O)cn1 484.5, H-H in [H][H] (hydrogen) 435.4
Formed: C-H in C=C (ethylene) 462.1, C-H in Oc1cncnc1 460.9
ΔH = 919.9 - 923.0 = -3.1 kJ/mol

C=Cc1ncc(OC(C)=O)cn1 + CCl (chloromethane) -> C=Cc1ncc(OC)cn1 + CC(=O)Cl (acetyl chloride)
Broken: O-C in C=Cc1ncc(OC(C)=O)cn1 311.5, C-Cl in CCl (chloromethane) 349.7
Formed: O-C in C=Cc1ncc(OC)cn1 266.4, C-Cl in CC(=O)Cl (acetyl chloride) 352.4
ΔH = 661.2 - 618.8 = 42.4 kJ/mol

C=Cc1ncc(S(C)(=O)=O)cn1 + Br (hydrogen bromide) -> C=CBr + CS(=O)(=O)c1cncnc1
Broken: C-C in C=Cc1ncc(S(C)(=O)=O)cn1 486.0, Br-H in Br (hydrogen bromide) 364.7
Formed: C-Br in C=CBr 333.9, C-H in CS(=O)(=O)c1cncnc1 458.2
ΔH = 850.7 - 792.1 = 58.6 kJ/mol

CC(=O)Nc1cnc(C#N)nc1 + N (ammonia) -> CC(=O)Nc1cnc(N)nc1 + C#N (hydrogen cyanide)
Broken: C-C in CC(=O)Nc1cnc(C#N)nc1 529.1, N-H in N (ammonia) 448.6
Formed: C-N in CC(=O)Nc1cnc(N)nc1 463.3, C-H in C#N (hydrogen cyanide) 528.3
ΔH = 977.7 - 991.6 = -13.9 kJ/mol